Geometry and vibrations of CC(=O)COCOC[C@@H]1CO1, C7H12O4 (calculated, gas phase, Å, at the energy minimum)

Vibrational wavenumbers, cm⁻¹: 20, 41, 65, 72, 114, 159, 178, 214, 221, 295, 368, 403, 430, 492, 513, 537, 638, 794, 812, 878, 891, 934, 987, 990, 1000, 1033, 1087, 1104, 1110, 1154, 1164, 1170, 1192, 1218, 1253, 1276, 1285, 1308, 1321, 1383, 1392, 1403, 1434, 1474, 1475, 1479, 1493, 1495, 1523, 1537, 1779, 3020, 3025, 3036, 3048, 3081, 3086, 3096, 3114, 3124, 3152, 3168, 3212
Zero-point energy: 119.7 kcal/mol
Entropy at 298.15 K (vibrations below 60 cm^-1 counted as 60): 458.7 J/(mol K)
Rotational constants (GHz): 1.476, 0.762, 0.572

23
CC(=O)COCOC[C@@H]1CO1
C -1.66 0.18 -2.00
C -2.41 0.53 -0.75
O -3.61 0.45 -0.65
C -1.59 0.95 0.46
O -0.41 1.61 0.04
C 0.48 1.84 1.09
O 1.00 0.66 1.63
C 1.81 -0.07 0.73
C 1.46 -1.52 0.83
C 1.58 -2.40 -0.33
O 0.30 -1.92 0.09
H -2.36 -0.15 -2.76
H -0.94 -0.61 -1.77
H -1.09 1.04 -2.35
H -2.20 1.60 1.09
H -1.34 0.04 1.01
H -0.01 2.35 1.92
H 1.27 2.47 0.67
H 2.86 0.08 0.99
H 1.64 0.26 -0.30
H 1.51 -1.95 1.82
H 1.93 -1.99 -1.27
H 1.74 -3.46 -0.18